# Geometry (calculated, gas phase, Å, at the energy minimum)

## C[C@@H](CC(=O)O)OC(=O)CC1CCC1, C10H16O4

Rotational constants (GHz): 1.407, 0.293, 0.261

30
C10H16O4
O 0.328 -0.774 0.932
H 1.433 -1.555 3.950
H -2.320 2.242 -1.448
H 0.247 1.240 -4.277
H 1.106 -2.596 2.576
H 1.091 -0.231 -1.499
O 3.570 -2.386 2.428
C 2.778 -1.297 2.351
C 1.391 -1.584 2.859
O -0.370 1.351 0.681
H -0.517 -0.918 -1.461
H 0.740 0.436 2.542
H -1.658 2.805 -3.804
C -0.467 1.132 -2.124
H -0.798 -0.136 -3.868
H -2.561 0.550 -1.932
C -0.577 0.910 -3.648
C 0.383 -0.576 2.359
C 0.047 -0.002 -1.271
C -1.872 1.752 -3.625
C -0.989 -0.778 2.962
O 3.171 -0.236 1.947
H -1.687 -0.051 2.553
H -1.354 -1.783 2.749
H 4.441 -2.109 2.120
C -0.034 0.300 0.201
C -1.977 1.455 -2.113
H 0.097 2.041 -1.915
H -0.947 -0.645 4.043
H -2.693 1.442 -4.267

## c1c[nH]c([C@@H]2CO2)c1, C6H7NO

Rotational constants (GHz): 6.067, 1.474, 1.285

15
C6H7NO
H -2.142 1.447 -1.733
H 2.368 0.118 -0.814
C -0.972 0.460 1.203
C -1.651 1.059 -0.859
H -0.214 -0.189 -1.809
N -0.581 0.212 -0.964
C 2.276 -0.778 -0.213
C -1.913 1.241 0.477
H 3.191 -1.170 0.212
H -0.891 0.370 2.273
C 0.994 -1.053 0.443
H -2.693 1.858 0.887
O 1.384 -1.768 -0.738
H 1.009 -1.643 1.352
C -0.165 -0.165 0.282

## O=C(Nc1nc(Cl)ns1)[C@@H]1[C@@H]2NCC[C@H]2[C@@H]2CCCS[C@@H]21, C13H17ClN4OS2

Rotational constants (GHz): 0.428, 0.142, 0.126

38
C13H17ClN4OS2
H 0.713 -3.533 -2.067
C 1.434 -0.957 -0.665
C 1.138 -0.333 1.827
H 1.141 -1.555 -3.531
H -1.915 2.740 -0.156
H -0.088 -0.335 -3.791
H 0.091 2.586 -2.431
H -0.719 3.942 -0.631
H -0.883 -3.794 -1.368
H -0.811 0.252 -0.693
C -0.026 0.808 -1.218
C -1.801 -0.223 5.244
N -1.044 -1.195 5.663
S 0.294 -2.257 -0.077
H -0.376 1.065 1.863
N -1.556 0.417 4.070
H 0.567 3.059 0.979
C -0.158 -3.029 -1.644
C -0.631 2.073 -1.792
C 1.591 0.147 0.462
C 0.902 1.378 -0.172
O 1.740 -1.205 2.430
N 0.022 0.252 2.349
Cl -3.149 0.285 6.172
C -0.735 -2.037 -2.635
C -0.491 -0.146 3.552
H 2.656 0.338 0.590
H 2.394 -1.426 -0.875
S 0.149 -1.411 4.528
H -1.602 -1.543 -2.191
C -0.889 2.875 -0.493
H -1.082 -2.570 -3.522
H 1.737 0.376 -2.314
C 0.319 -1.020 -3.044
C 0.890 -0.187 -1.903
H -1.547 1.923 -2.359
N 0.035 2.315 0.548
H 1.691 1.926 -0.704

## COC(=O)[C@@]1(F)CNN[C@]1(N)Cl, C5H9ClFN3O2

Rotational constants (GHz): 1.256, 0.669, 0.579

21
C5H9ClFN3O2
O 1.662 0.158 -1.407
C -0.048 0.553 0.141
H -0.275 -1.771 1.468
H 2.389 -1.611 -2.217
Cl 0.278 0.728 2.883
H -3.029 0.113 0.093
H -1.100 1.403 -1.512
O 1.369 -1.416 0.164
H -1.684 1.961 1.627
C 2.745 -0.626 -1.930
C 1.070 -0.361 -0.336
N -1.086 -1.170 1.497
H 3.107 -0.078 -2.790
N -2.413 0.913 0.099
N -1.935 0.995 1.454
F 0.469 1.830 0.244
H 3.524 -0.729 -1.180
H -1.401 -0.337 -1.302
C -0.721 0.195 1.479
H -1.660 -1.359 2.307
C -1.260 0.610 -0.785